Conformers, computed (gas phase, atoms numbered as in the SMILES, hydrogens last, machine-learned potential, ±0.1 kcal/mol)

**c1ccc(C[C@H]2CO[C@H](c3ccccc3)C2)cc1**

conformer: shape | ΔE (kcal/mol)
1: C3-C4-C5-C6 -73°; C4-C5-C6-C7 -180°; O8-C9-C10-C11 -8° | 0.00
2: C3-C4-C5-C6 -76°; C4-C5-C6-C7 -179°; O8-C9-C10-C11 -8° | 0.01
3: C3-C4-C5-C6 -100°; C4-C5-C6-C7 63°; O8-C9-C10-C11 170° | 0.04
4: C3-C4-C5-C6 -100°; C4-C5-C6-C7 68°; O8-C9-C10-C11 162° | 0.19

**c1ccc(C[C@H]2CO[C@@H](c3ccccc3)C2)cc1**

1: C3-C4-C5-C6 -74°; C4-C5-C6-C7 -170°; O8-C9-C10-C11 -179° | 0.00
2: C3-C4-C5-C6 -78°; C4-C5-C6-C7 179°; O8-C9-C10-C11 27° | 1.09
3: C3-C4-C5-C6 -100°; C4-C5-C6-C7 67°; O8-C9-C10-C11 17° | 1.18
4: C3-C4-C5-C6 -105°; C4-C5-C6-C7 64°; O8-C9-C10-C11 27° | 1.27

**C=C(C)OC(=O)CC(=O)O**

1: C1-C2-O4-C5 -110°; C2-O4-C5-O6 2°; O4-C5-C7-C8 179°; C5-C7-C8-O9 -179°; C7-C8-O10-H18 0°; hydrogen bond O10-H···O6 1.75 Å | 0.00
2: C1-C2-O4-C5 -115°; C2-O4-C5-O6 8°; O4-C5-C7-C8 80°; C5-C7-C8-O9 1°; C7-C8-O10-H18 -179° | 0.02
3: C1-C2-O4-C5 -104°; C2-O4-C5-O6 -4°; O4-C5-C7-C8 -75°; C5-C7-C8-O9 -7°; C7-C8-O10-H18 178° | 0.52
4: C1-C2-O4-C5 -110°; C2-O4-C5-O6 2°; O4-C5-C7-C8 -177°; C5-C7-C8-O9 97°; C7-C8-O10-H18 177° | 0.76

**CC(C)OC(=O)CC(=O)O**

1: C1-C2-O4-C5 -82°; C2-O4-C5-O6 -1°; O4-C5-C7-C8 179°; C5-C7-C8-O9 -180°; C7-C8-O10-H20 0°; hydrogen bond O10-H···O6 1.73 Å | 0.00
2: C1-C2-O4-C5 -79°; C2-O4-C5-O6 -6°; O4-C5-C7-C8 -78°; C5-C7-C8-O9 -5°; C7-C8-O10-H20 179° | 0.72
3: C1-C2-O4-C5 -153°; C2-O4-C5-O6 -4°; O4-C5-C7-C8 -76°; C5-C7-C8-O9 -6°; C7-C8-O10-H20 179° | 0.94
4: C1-C2-O4-C5 156°; C2-O4-C5-O6 1°; O4-C5-C7-C8 43°; C5-C7-C8-O9 -123°; C7-C8-O10-H20 -180° | 1.18
5: C1-C2-O4-C5 -157°; C2-O4-C5-O6 1°; O4-C5-C7-C8 -165°; C5-C7-C8-O9 -108°; C7-C8-O10-H20 -177° | 1.20